Calculated positions (pm) and forces (nN, ±0.014), one bond to hydrogen stretched or pressed. Atoms in the order of the SMILES, hydrogens last

| molecule | bond | relaxed length (pm) | length (pm) | force on H, away from its neighbour (nN) | energy above the relaxed shape (zJ) |
| --- | --- | --- | --- | --- | --- |
| CC(C)(C)N(C(=O)O)C1CC1 | C4–H20 | 108.9 | 141.5 | -7.231 | 159 |
| C[Si](C)(C)/C=C/[C@@H](C=O)[C@H]1CO1 | C3–H16 | 109.1 | 141.8 | -7.169 | 159 |
| CC(=O)c1cccc(CCCl)c1 | C12–H23 | 108.3 | 140.8 | -7.690 | 168 |
| CC(=O)CSC[Si](C)(C)C | C8–H18 | 109.1 | 96.0 | 10.200 | 59 |
| C=CCC[C@@H](C=C)OC(F)(F)F | C4–H18 | 109.2 | 100.6 | 5.819 | 23 |
| CP(C)[SiH2]OC[S@@](C)=O | C1–H12 | 109.1 | 120.0 | -4.149 | 25 |
| O=Cc1ccc(CCO)o1 | C7–H14 | 109.1 | 120.1 | -4.185 | 25 |

## CC(C)(C)N(C(=O)O)C1CC1

{"atoms": ["C", "C", "C", "C", "N", "C", "O", "O", "C", "C", "C", "H", "H", "H", "H", "H", "H", "H", "H", "H", "H", "H", "H", "H", "H", "H"],
 "positions": [[-121.6, -154.5, -119.4], [-32.9, -31.5, -99.3], [80.3, -28.2, -201.6], [-120.4, 91.9, -120.2], [23.9, -32.3, 39.6], [89.2, -144.8, 80.1], [131.4, -232.8, 7.8], [104.7, -152.5, 214.7], [-19.6, 63.9, 137.1], [22.7, 207.6, 122.8], [80.1, 123.0, 231.9], [-202.7, -154.7, -46.4], [-64.9, -246.5, -109.8], [-165.8, -151.2, -219.0], [142.0, 60.4, -186.4], [38.0, -23.6, -302.1], [142.7, -116.6, -193.7], [-200.6, 98.3, -46.9], [-63.2, 184.3, -117.6], [-179.4, 80.7, -248.3], [153.4, -234.8, 227.2], [-118.8, 47.4, 177.5], [-50.1, 283.6, 146.9], [88.4, 231.1, 40.6], [182.4, 91.2, 221.2], [47.5, 138.4, 333.6]],
 "forces": [[0.01, -0.084, -0.082], [-0.214, -0.122, -0.592], [0.036, -0.025, -0.074], [-2.367, -0.5, -5.172], [-0.071, 0.133, 0.032], [0.073, -0.169, -0.05], [-0.039, 0.068, 0.044], [0.007, 0.005, -0.015], [-0.034, 0.011, 0.03], [0.01, 0.004, -0.025], [-0.051, 0.006, 0.019], [-0.02, 0.004, 0.017], [0.01, -0.007, 0.037], [0.04, 0.014, 0.068], [-0.014, 0.0, 0.0], [0.014, 0.003, 0.078], [0.019, 0.001, 0.03], [-0.248, -0.048, -0.396], [-0.171, 0.005, -0.452], [2.994, 0.642, 6.551], [-0.025, 0.034, -0.012], [0.012, -0.007, -0.002], [-0.014, 0.024, 0.012], [0.016, 0.006, -0.02], [0.034, -0.009, -0.02], [-0.003, 0.007, -0.009]]}

## C[Si](C)(C)/C=C/[C@@H](C=O)[C@H]1CO1

{"atoms": ["C", "Si", "C", "C", "C", "C", "C", "C", "O", "C", "C", "O", "H", "H", "H", "H", "H", "H", "H", "H", "H", "H", "H", "H", "H", "H", "H", "H"],
 "positions": [[-204.7, -177.6, 68.1], [-21.9, -199.1, 37.5], [65.3, -243.9, 196.7], [7.1, -333.5, -88.8], [48.2, -38.9, -27.4], [-25.0, 71.2, -48.6], [29.1, 200.5, -101.3], [-50.1, 252.8, -219.6], [-148.3, 199.1, -264.7], [29.0, 307.8, 5.4], [149.2, 338.4, 82.1], [105.9, 424.6, -24.0], [-224.1, -100.3, 142.5], [-248.1, -270.6, 105.0], [-257.3, -150.5, -23.5], [43.0, -145.8, 296.7], [29.6, -339.7, 235.0], [173.0, -252.3, 181.6], [-32.1, -429.1, -53.7], [-41.9, -309.6, -183.3], [113.6, -346.5, -108.8], [154.2, -33.1, -52.2], [-131.5, 70.7, -27.6], [132.6, 188.3, -134.7], [-12.5, 347.4, -262.1], [-67.5, 328.6, 50.6], [239.7, 282.7, 61.4], [140.4, 380.8, 181.1]],
 "forces": [[0.02, -0.005, -0.021], [-0.203, 0.478, 0.199], [-0.974, 4.096, 4.053], [0.074, -0.091, 0.044], [-0.02, 0.01, -0.03], [0.033, -0.082, -0.001], [0.001, 0.013, -0.003], [0.023, 0.049, -0.012], [-0.033, -0.026, -0.013], [0.02, 0.047, 0.021], [0.003, -0.015, -0.023], [-0.009, -0.014, -0.01], [0.03, -0.01, -0.001], [-0.016, -0.029, 0.013], [-0.011, -0.005, -0.017], [1.15, -4.982, -5.025], [-0.079, 0.269, 0.39], [0.003, 0.315, 0.355], [0.012, -0.004, -0.014], [0.002, 0.029, 0.052], [-0.015, -0.009, -0.011], [0.001, 0.0, 0.006], [-0.02, -0.001, 0.005], [0.012, 0.002, 0.004], [0.003, -0.024, 0.015], [-0.003, -0.004, 0.0], [0.004, -0.003, 0.003], [-0.008, -0.001, 0.022]]}

## CC(=O)c1cccc(CCCl)c1

{"atoms": ["C", "C", "O", "C", "C", "C", "C", "C", "C", "C", "Cl", "C", "H", "H", "H", "H", "H", "H", "H", "H", "H", "H", "H"],
 "positions": [[368.4, -18.1, 86.4], [259.0, -6.8, -16.6], [284.8, 15.3, -133.2], [117.1, -23.3, 27.9], [83.2, -45.7, 161.3], [-50.3, -59.9, 197.4], [-149.8, -52.1, 100.8], [-117.5, -30.0, -33.3], [-225.5, -16.7, -137.2], [-264.6, 129.2, -153.3], [-393.9, 147.9, -275.1], [16.2, -15.5, -68.2], [355.7, 57.2, 164.1], [464.1, -4.1, 37.3], [365.7, -115.9, 134.5], [160.0, -52.4, 236.9], [-76.7, -77.3, 300.8], [-253.6, -63.6, 129.4], [-190.7, -55.0, -233.1], [-313.4, -74.3, -108.5], [-180.4, 189.1, -186.9], [-302.6, 170.4, -60.2], [53.7, 6.7, -202.1]],
 "forces": [[0.028, -0.002, -0.01], [0.087, 0.048, -0.173], [0.135, -0.024, 0.136], [0.101, 0.117, -0.661], [-0.098, -0.008, -0.003], [-0.054, -0.008, 0.054], [0.131, 0.005, 0.106], [0.014, 0.095, -0.59], [-0.046, -0.042, -0.048], [-0.009, 0.032, 0.037], [0.005, -0.011, 0.007], [1.677, 1.005, -6.169], [-0.002, 0.003, 0.008], [-0.023, -0.006, 0.005], [0.001, 0.005, 0.002], [0.001, 0.004, -0.024], [0.008, -0.008, -0.024], [0.002, 0.001, -0.044], [0.018, 0.008, 0.05], [-0.027, -0.001, 0.019], [0.025, -0.007, -0.008], [-0.007, -0.001, -0.009], [-1.966, -1.203, 7.337]]}

## CC(=O)CSC[Si](C)(C)C

{"atoms": ["C", "C", "O", "C", "S", "C", "Si", "C", "C", "C", "H", "H", "H", "H", "H", "H", "H", "H", "H", "H", "H", "H", "H", "H", "H", "H"],
 "positions": [[-294.7, 26.8, -250.7], [-195.9, -82.5, -220.0], [-225.2, -180.3, -154.3], [-55.3, -63.7, -271.3], [35.0, 40.6, -153.3], [50.1, -72.7, -14.1], [106.6, 18.0, 141.3], [-30.8, 130.8, 197.5], [142.1, -111.5, 271.1], [260.7, 116.3, 103.9], [-385.3, 12.4, -192.7], [-251.2, 124.3, -229.7], [-319.0, 23.5, -357.1], [-5.4, -159.8, -281.3], [-53.8, -9.9, -366.1], [-47.1, -118.5, 5.7], [120.2, -152.4, -39.9], [-110.4, 80.8, 216.9], [-2.8, 185.5, 287.6], [-55.4, 203.7, 120.1], [53.6, -171.8, 291.7], [221.8, -178.6, 239.0], [173.3, -65.0, 364.7], [340.5, 51.7, 67.1], [241.8, 192.2, 27.9], [297.2, 166.9, 193.5]],
 "forces": [[-0.024, -0.051, -0.028], [-0.016, -0.034, 0.018], [0.001, 0.031, -0.03], [-0.024, 0.008, -0.035], [0.013, -0.013, 0.013], [-0.014, 0.024, 0.01], [0.13, 0.142, 0.0], [8.001, 5.116, -1.989], [-0.01, 0.032, -0.008], [0.025, -0.05, -0.007], [-0.001, -0.002, 0.008], [0.023, 0.038, 0.004], [0.011, 0.004, 0.026], [0.009, 0.004, 0.002], [0.002, -0.004, 0.014], [-0.014, -0.016, -0.006], [0.013, -0.011, -0.002], [-8.439, -5.343, 2.069], [0.16, 0.075, -0.047], [0.173, 0.069, -0.013], [-0.017, -0.027, 0.009], [0.006, -0.014, -0.001], [0.0, 0.003, -0.003], [0.008, 0.009, 0.002], [-0.012, 0.004, -0.003], [-0.009, 0.001, 0.001]]}

## C=CCC[C@@H](C=C)OC(F)(F)F

{"atoms": ["C", "C", "C", "C", "C", "C", "C", "O", "C", "F", "F", "F", "H", "H", "H", "H", "H", "H", "H", "H", "H", "H", "H"],
 "positions": [[147.2, -174.1, 210.7], [165.2, -44.4, 186.2], [189.2, 14.6, 50.7], [79.5, 113.2, 10.5], [-53.6, 46.3, -20.0], [-164.2, 146.5, -31.6], [-231.7, 174.6, -142.6], [-36.1, -24.9, -144.8], [-88.3, -147.6, -150.4], [-28.7, -232.9, -65.8], [-218.6, -150.7, -120.9], [-72.1, -194.1, -273.2], [149.5, -246.9, 130.8], [130.0, -210.5, 310.9], [161.6, 25.9, 268.9], [196.8, -64.7, -23.7], [284.6, 67.8, 51.0], [64.8, 179.8, 84.4], [108.8, 169.7, -78.1], [-76.5, -26.2, 58.5], [-185.6, 200.0, 60.2], [-211.9, 122.7, -235.2], [-308.8, 250.3, -142.6]],
 "forces": [[0.006, 0.029, 0.018], [-0.016, 0.001, -0.014], [0.034, -0.122, -0.12], [0.742, -3.543, -4.036], [0.075, -0.088, -0.146], [-0.016, 0.007, -0.051], [0.01, 0.013, 0.026], [-0.009, -0.033, 0.033], [0.007, 0.061, -0.047], [0.026, -0.032, 0.029], [-0.03, -0.015, 0.0], [-0.017, -0.006, -0.005], [-0.001, -0.012, -0.018], [0.001, 0.001, 0.012], [-0.001, 0.0, 0.031], [0.028, 0.004, 0.018], [-0.001, -0.001, 0.0], [-0.836, 3.835, 4.296], [0.014, -0.094, -0.087], [-0.015, -0.003, 0.022], [-0.01, 0.014, 0.031], [0.0, -0.006, 0.003], [0.01, -0.009, 0.006]]}

## CP(C)[SiH2]OC[S@@](C)=O

{"atoms": ["C", "P", "C", "Si", "O", "C", "S", "C", "O", "H", "H", "H", "H", "H", "H", "H", "H", "H", "H", "H", "H", "H"],
 "positions": [[-74.5, -118.1, 280.2], [18.7, -22.1, 151.9], [167.7, -130.0, 135.5], [-100.6, -86.9, -25.7], [-145.1, 37.8, -127.2], [-86.0, 68.2, -248.4], [84.9, 126.9, -224.9], [45.6, 269.7, -124.3], [142.3, 25.0, -132.1], [-173.4, -74.8, 293.9], [-20.7, -110.5, 374.7], [-86.7, -234.2, 252.6], [142.0, -234.8, 120.4], [226.4, -121.2, 226.9], [227.2, -95.0, 51.6], [-38.6, -194.6, -105.8], [-231.3, -133.6, 26.2], [-142.6, 146.0, -299.7], [-75.8, -19.3, -313.1], [-12.9, 237.1, -38.7], [-8.4, 342.3, -185.0], [140.5, 311.3, -91.6]],
 "forces": [[-0.322, -3.593, -0.991], [-0.008, -0.118, 0.059], [0.015, 0.042, -0.025], [-0.047, -0.018, -0.03], [0.008, -0.005, 0.004], [-0.013, 0.019, -0.029], [-0.013, -0.021, 0.007], [0.027, 0.028, 0.018], [0.004, -0.001, 0.0], [-0.022, -0.157, -0.042], [-0.013, -0.167, -0.036], [0.389, 4.001, 1.031], [-0.034, -0.006, 0.006], [0.002, 0.001, 0.007], [0.009, 0.004, -0.001], [0.009, 0.002, 0.012], [0.019, 0.012, 0.002], [0.01, -0.013, 0.014], [0.001, 0.003, 0.007], [-0.009, -0.006, -0.006], [0.004, -0.008, 0.002], [-0.016, 0.001, -0.005]]}

## O=Cc1ccc(CCO)o1

{"atoms": ["O", "C", "C", "C", "C", "C", "C", "C", "O", "O", "H", "H", "H", "H", "H", "H", "H", "H"],
 "positions": [[-208.7, -293.4, -216.9], [-193.7, -225.5, -117.7], [-105.2, -110.2, -112.4], [-23.5, -51.3, -204.2], [36.9, 59.3, -138.1], [-12.6, 60.6, -10.9], [14.4, 145.3, 107.8], [109.0, 76.4, 205.9], [237.0, 54.6, 150.0], [-99.0, -42.8, 6.4], [-247.2, -247.1, -23.7], [-10.0, -84.2, -305.7], [107.0, 130.1, -178.6], [-89.1, 170.5, 163.2], [59.4, 238.7, 74.7], [64.6, -17.5, 240.2], [124.5, 140.2, 292.6], [226.7, -1.6, 72.7]],
 "forces": [[-0.001, -0.039, -0.057], [-0.029, 0.02, 0.088], [0.041, 0.027, -0.026], [0.017, 0.02, 0.042], [-0.037, -0.017, -0.02], [-0.203, 0.004, 0.163], [-3.178, 0.73, 1.694], [-0.196, -0.024, 0.133], [-0.016, 0.014, -0.101], [0.038, 0.017, -0.036], [0.009, 0.003, -0.021], [0.001, -0.005, -0.003], [0.016, 0.014, -0.011], [3.606, -0.872, -1.936], [-0.106, 0.061, 0.057], [0.015, 0.029, -0.01], [0.008, 0.006, 0.012], [0.014, 0.014, 0.036]]}